Electron affinities of radicals (calculated, gas phase, 298.15 K, machine-learned potential, ±2 kJ/mol):

radical: anion | electron affinity (kJ/mol)
C1CC2CC(COC3CCSCOC3)CC2CC[N]1: C1CC2CC(COC3CCSCOC3)CC2CC[N-]1 | 87.2
O=C[CH]Nc1cccc(C=O)c1: O=C[CH-]Nc1cccc(C=O)c1 | 178.6
CNC(=O)[N]c1ccc(C)cc1: CNC(=O)[N-]c1ccc(C)cc1 | 231.1
O=CC[N]c1cccc(C=O)c1: O=CC[N-]c1cccc(C=O)c1 | 237.9
CSC(N[CH]C(=O)N(C[N+](=O)[O-])c1nc(Cl)no1)NC(F)F: CSC(N[CH-]C(=O)N(C[N+](=O)[O-])c1nc(Cl)no1)NC(F)F | 239.8
C[N]C(=O)Nc1ccc(C)cc1: C[N-]C(=O)Nc1ccc(C)cc1 | 253.3
N#C[CH]c1nccc(-c2ccncc2)n1: N#C[CH-]c1nccc(-c2ccncc2)n1 | 267.8
[CH2]S(=O)(=O)CC(=O)C(=O)CC(C)(C)C: [CH2-]S(=O)(=O)CC(=O)C(=O)CC(C)(C)C | 271.7
CC(C)(C)[CH]C(=O)C(=O)CS(C)(=O)=O: CC(C)(C)[CH-]C(=O)C(=O)CS(C)(=O)=O | 280.9
CNS(=O)(=O)[CH]C(=O)OC: CNS(=O)(=O)[CH-]C(=O)OC | 299.8
C[N]S(=O)(=O)CC(=O)OC: C[N-]S(=O)(=O)CC(=O)OC | 304.5
CSC([N]C(F)F)NCC(=O)N(C[N+](=O)[O-])c1nc(Cl)no1: CSC([N-]C(F)F)NCC(=O)N(C[N+](=O)[O-])c1nc(Cl)no1 | 315.5
CC(C)(C)CC(=O)C(=O)[CH]S(C)(=O)=O: CC(C)(C)CC(=O)C(=O)[CH-]S(C)(=O)=O | 346.5